## Bonds broken and formed, computed (isolated molecules, 298.15 K, bond dissociation enthalpies in kJ/mol, ±1.9 kJ/mol)

NCO + chloromethane, CCl -> methanol, CO + NCCl
Broken: O-C in NCO 387, C-Cl in chloromethane, CCl 350
Formed: O-C in methanol, CO 384, C-Cl in NCCl 343
ΔH = 737 - 727 = 10 kJ/mol

O=Cc1nnno1 + methane, C -> CC(=O)c1nnno1 + hydrogen, [H][H]
Broken: C-H in O=Cc1nnno1 395, C-H in methane, C 438
Formed: C-C in CC(=O)c1nnno1 383, H-H in hydrogen, [H][H] 435
ΔH = 833 - 818 = 15 kJ/mol

O=C(O)CCS + bromine, BrBr -> O=C(O)CBr + SCBr
Broken: C-C in O=C(O)CCS 337, Br-Br in bromine, BrBr 192
Formed: C-Br in O=C(O)CBr 260, C-Br in SCBr 261
ΔH = 529 - 521 = 8 kJ/mol